One bond to hydrogen stretched or pressed: computed positions (Å) and forces (meV/Å, ±9); atoms in the order of the SMILES, hydrogens last

molecule,bond,relaxed length (Å),length (Å),"force on H, away from its neighbour (meV/Å)",energy above the relaxed shape (meV)
CO[C@H]1O[C@H]1c1ccc(C)cc1,C8–H19,1.083,1.298,-4120,543

CO[C@H]1O[C@H]1c1ccc(C)cc1

Positions:
C1 -1.526 0.513 3.533
O2 -1.251 0.836 2.177
C3 -0.242 1.750 2.073
O4 1.084 1.276 2.236
C5 0.654 1.693 0.921
C6 0.550 0.659 -0.136
C7 0.472 -0.701 0.158
C8 0.370 -1.630 -0.867
C9 0.340 -1.233 -2.206
C10 0.247 -2.254 -3.304
C11 0.422 0.127 -2.490
C12 0.533 1.063 -1.468
H13 -2.375 -0.162 3.530
H14 -0.665 0.026 3.992
H15 -1.779 1.412 4.101
H16 -0.438 2.692 2.582
H17 1.099 2.629 0.597
H18 0.498 -1.020 1.189
H19 0.301 -2.894 -0.578
H20 1.160 -2.849 -3.359
H21 -0.580 -2.941 -3.131
H22 0.099 -1.778 -4.271
H23 0.407 0.459 -3.520
H24 0.607 2.116 -1.709

Forces:
C1 -11 19 4
O2 13 15 -22
C3 -45 -6 43
O4 6 6 -21
C5 24 -7 21
C6 -3 16 -79
C7 -14 -250 116
C8 -190 -3509 811
C9 -13 -311 12
C10 45 -7 -19
C11 1 31 53
C12 -1 23 13
H13 9 -7 -5
H14 1 -7 9
H15 4 -6 -3
H16 5 -6 -6
H17 -2 -16 -1
H18 -1 17 -9
H19 219 4007 -931
H20 -23 19 13
H21 -18 -1 17
H22 -7 11 -13
H23 0 -20 4
H24 -2 -11 -2